Calculated enthalpies of homolysis (gas phase, 298.15 K, some bonds left out, from a machine-learned potential, ±2 kJ/mol)

Oc1ccc(S)o1

{"bond": "C-H", "radicals_formed": "Oc1[c]cc(S)o1 + [H] (hydrogen atom)", "enthalpy_of_homolysis_kj_per_mol": 505}
{"bond": "C-H", "radicals_formed": "Oc1c[c]c(S)o1 + [H] (hydrogen atom)", "enthalpy_of_homolysis_kj_per_mol": 502}
{"bond": "C-O", "radicals_formed": "[OH] (hydroxyl radical) + Sc1cc[c]o1", "enthalpy_of_homolysis_kj_per_mol": 490}
{"bond": "S-H", "radicals_formed": "Oc1ccc([S])o1 + [H] (hydrogen atom)", "enthalpy_of_homolysis_kj_per_mol": 284}
{"bond": "O-H", "radicals_formed": "[O]c1ccc(S)o1 + [H] (hydrogen atom)", "enthalpy_of_homolysis_kj_per_mol": 269}

C#Cc1cc(C#N)oc1O

{"bond": "C-C", "radicals_formed": "[C]#C + N#Cc1c[c]c(O)o1", "enthalpy_of_homolysis_kj_per_mol": 624}
{"bond": "C-C", "radicals_formed": "C#Cc1c[c]oc1O + [C]#N", "enthalpy_of_homolysis_kj_per_mol": 584}
{"bond": "C-H", "radicals_formed": "[C]#Cc1cc(C#N)oc1O + [H] (hydrogen atom)", "enthalpy_of_homolysis_kj_per_mol": 524}
{"bond": "C-H", "radicals_formed": "C#Cc1[c]c(C#N)oc1O + [H] (hydrogen atom)", "enthalpy_of_homolysis_kj_per_mol": 509}
{"bond": "C-O", "radicals_formed": "C#Cc1[c]oc(C#N)c1 + [OH] (hydroxyl radical)", "enthalpy_of_homolysis_kj_per_mol": 509}
{"bond": "O-H", "radicals_formed": "C#Cc1cc(C#N)oc1[O] + [H] (hydrogen atom)", "enthalpy_of_homolysis_kj_per_mol": 289}

C#Cc1cc(C(C)C)oc1C(N)=O

{"bond": "C-C", "radicals_formed": "[C]#C + CC(C)c1c[c]c(C(N)=O)o1", "enthalpy_of_homolysis_kj_per_mol": 612}
{"bond": "C-H", "radicals_formed": "[C]#Cc1cc(C(C)C)oc1C(N)=O + [H] (hydrogen atom)", "enthalpy_of_homolysis_kj_per_mol": 532}
{"bond": "C-H", "radicals_formed": "C#Cc1[c]c(C(C)C)oc1C(N)=O + [H] (hydrogen atom)", "enthalpy_of_homolysis_kj_per_mol": 503}
{"bond": "N-H", "radicals_formed": "C#Cc1cc(C(C)C)oc1C([NH])=O + [H] (hydrogen atom)", "enthalpy_of_homolysis_kj_per_mol": 472}
{"bond": "C-C", "radicals_formed": "C#Cc1c[c]oc1C(N)=O + C[CH]C (isopropyl radical)", "enthalpy_of_homolysis_kj_per_mol": 467}
{"bond": "C-C", "radicals_formed": "C#Cc1[c]oc(C(C)C)c1 + N[C]=O", "enthalpy_of_homolysis_kj_per_mol": 456}
{"bond": "C-H", "radicals_formed": "C#Cc1cc(C([CH2])C)oc1C(N)=O + [H] (hydrogen atom)", "enthalpy_of_homolysis_kj_per_mol": 428}
{"bond": "C-N", "radicals_formed": "C#Cc1cc(C(C)C)oc1[C]=O + [NH2] (amino radical)", "enthalpy_of_homolysis_kj_per_mol": 415}
{"bond": "C-H", "radicals_formed": "C#Cc1cc([C](C)C)oc1C(N)=O + [H] (hydrogen atom)", "enthalpy_of_homolysis_kj_per_mol": 345}
{"bond": "C-C", "radicals_formed": "C#Cc1cc([CH]C)oc1C(N)=O + [CH3] (methyl radical)", "enthalpy_of_homolysis_kj_per_mol": 309}